**Computed bond dissociation enthalpies (gas phase, 298.15 K, machine-learned potential, ±0.5 kcal/mol)**

C#CCC(O)C=CC(=O)CC(C)=O:

| bond | radicals formed | bond dissociation enthalpy (kcal/mol) |
| --- | --- | --- |
| C-H | [C]#CCC(O)C=CC(=O)CC(C)=O + hydrogen atom, [H] | 133.2 |
| C-C | [C]#C + [CH2]C(O)C=CC(=O)CC(C)=O | 127.1 |
| C-H | C#CCC(O)C=[C]C(=O)CC(C)=O + hydrogen atom, [H] | 109.6 |
| O-H | C#CCC([O])C=CC(=O)CC(C)=O + hydrogen atom, [H] | 109.3 |
| C-H | C#CCC(O)[C]=CC(=O)CC(C)=O + hydrogen atom, [H] | 109.3 |
| C-C | C#CC[CH]O + [CH]=CC(=O)CC(C)=O | 99.2 |
| C-C | [CH]=CC(O)CC#C + CC(=O)C[C]=O | 98.7 |
| C-H | C#CCC(O)C=CC(=O)CC([CH2])=O + hydrogen atom, [H] | 96.1 |
| C-H | C#CCC(O)C=CC(=O)[CH]C(C)=O + hydrogen atom, [H] | 93.2 |
| C-H | C#C[CH]C(O)C=CC(=O)CC(C)=O + hydrogen atom, [H] | 91.4 |
| C-C | C#CCC(O)C=CC(=O)C[C]=O + methyl radical, [CH3] | 86.5 |
| C-O | C#CC[CH]C=CC(=O)CC(C)=O + hydroxyl radical, [OH] | 80.8 |
| C-C | C#CCC(O)C=C[C]=O + [CH2]C(C)=O | 78.1 |
| C-C | C#CCC(O)C=CC([CH2])=O + acetyl radical, C[C]=O | 77.8 |
| C-H | C#CC[C](O)C=CC(=O)CC(C)=O + hydrogen atom, [H] | 68.2 |
| C-C | C#C[CH2] + CC(=O)CC(=O)C=C[CH]O | 49.6 |

CCC(O)C(O)c1ccccc1:

| bond | radicals formed | bond dissociation enthalpy (kcal/mol) |
| --- | --- | --- |
| C-H | CCC(O)C(O)c1cc[c]cc1 + hydrogen atom, [H] | 112.9 |
| C-H | CCC(O)C(O)c1[c]cccc1 + hydrogen atom, [H] | 112.8 |
| C-H | CCC(O)C(O)c1c[c]ccc1 + hydrogen atom, [H] | 112.6 |
| O-H | CCC([O])C(O)c1ccccc1 + hydrogen atom, [H] | 107.0 |
| O-H | CCC(O)C([O])c1ccccc1 + hydrogen atom, [H] | 106.5 |
| C-H | [CH2]CC(O)C(O)c1ccccc1 + hydrogen atom, [H] | 101.3 |
| C-H | C[CH]C(O)C(O)c1ccccc1 + hydrogen atom, [H] | 100.2 |
| C-C | CCC(O)[CH]O + phenyl radical, [c]1ccccc1 | 99.5 |
| C-O | CC[CH]C(O)c1ccccc1 + hydroxyl radical, [OH] | 98.6 |
| C-H | CC[C](O)C(O)c1ccccc1 + hydrogen atom, [H] | 94.6 |
| C-C | methyl radical, [CH3] + [CH2]C(O)C(O)c1ccccc1 | 90.7 |
| C-C | ethyl radical, [CH2]C + O[CH]C(O)c1ccccc1 | 87.8 |
| C-O | CCC(O)[CH]c1ccccc1 + hydroxyl radical, [OH] | 87.2 |
| C-H | CCC(O)[C](O)c1ccccc1 + hydrogen atom, [H] | 84.4 |
| C-C | CC[CH]O + O[CH]c1ccccc1 | 74.7 |

CSCC(=O)OCc1ccccc1:

| bond | radicals formed | bond dissociation enthalpy (kcal/mol) |
| --- | --- | --- |
| C-H | CSCC(=O)OCc1[c]cccc1 + hydrogen atom, [H] | 113.3 |
| C-H | CSCC(=O)OCc1cc[c]cc1 + hydrogen atom, [H] | 112.8 |
| C-H | CSCC(=O)OCc1c[c]ccc1 + hydrogen atom, [H] | 112.8 |
| C-C | [CH2]OC(=O)CSC + phenyl radical, [c]1ccccc1 | 102.6 |
| C-O | CSC[C]=O + [O]Cc1ccccc1 | 100.2 |
| C-H | [CH2]SCC(=O)OCc1ccccc1 + hydrogen atom, [H] | 95.0 |
| C-H | CSCC(=O)O[CH]c1ccccc1 + hydrogen atom, [H] | 87.1 |
| C-H | CS[CH]C(=O)OCc1ccccc1 + hydrogen atom, [H] | 86.6 |
| C-C | [CH2]SC + O=[C]OCc1ccccc1 | 85.3 |
| C-S | methyl radical, [CH3] + O=C(C[S])OCc1ccccc1 | 75.8 |
| C-O | CSCC([O])=O + benzyl radical, [CH2]c1ccccc1 | 74.6 |
| C-S | C[S] + [CH2]C(=O)OCc1ccccc1 | 69.1 |

C=CC1CCN(CN)CC1:

| bond | radicals formed | bond dissociation enthalpy (kcal/mol) |
| --- | --- | --- |
| C-H | [CH]=CC1CCN(CN)CC1 + hydrogen atom, [H] | 111.0 |
| C-H | C=[C]C1CCN(CN)CC1 + hydrogen atom, [H] | 108.0 |
| N-H | C=CC1CCN(C[NH])CC1 + hydrogen atom, [H] | 101.1 |
| C-H | C=CC1[CH]CN(CN)CC1 + hydrogen atom, [H] | 100.7 |
| C-C | vinyl radical, [CH]=C + NCN1CC[CH]CC1 | 100.2 |
| C-H | C=CC1CCN([CH]N)CC1 + hydrogen atom, [H] | 92.2 |
| C-H | C=CC1C[CH]N(CN)CC1 + hydrogen atom, [H] | 92.1 |
| C-H | C=C[C]1CCN(CN)CC1 + hydrogen atom, [H] | 84.1 |
| C-N | [CH2]N1CCC(C=C)CC1 + amino radical, [NH2] | 80.4 |
| C-N | C=CC1CC[N]CC1 + [CH2]N | 76.9 |

O=[N+]([O-])c1cnccc1Cl:

| bond | radicals formed | bond dissociation enthalpy (kcal/mol) |
| --- | --- | --- |
| C-H | O=[N+]([O-])c1cnc[c]c1Cl + hydrogen atom, [H] | 115.4 |
| C-H | O=[N+]([O-])c1[c]nccc1Cl + hydrogen atom, [H] | 109.3 |
| C-H | O=[N+]([O-])c1cn[c]cc1Cl + hydrogen atom, [H] | 108.8 |
| C-Cl | O=[N+]([O-])c1[c]ccnc1 + chlorine atom, [Cl] | 92.6 |
| C-N | O=[N+][O-] + Clc1[c]cncc1 | 66.9 |

COc1cnc(S)cn1:

| bond | radicals formed | bond dissociation enthalpy (kcal/mol) |
| --- | --- | --- |
| C-H | COc1[c]nc(S)cn1 + hydrogen atom, [H] | 108.2 |
| C-H | COc1cnc(S)[c]n1 + hydrogen atom, [H] | 108.2 |
| C-O | methoxy radical, C[O] + Sc1cn[c]cn1 | 104.1 |
| C-H | [CH2]Oc1cnc(S)cn1 + hydrogen atom, [H] | 98.6 |
| C-S | COc1cn[c]cn1 + sulfanyl radical, [SH] | 85.5 |
| S-H | COc1cnc([S])cn1 + hydrogen atom, [H] | 82.1 |
| C-O | methyl radical, [CH3] + [O]c1cnc(S)cn1 | 67.9 |